# Calculated conformers (isolated molecules, atoms numbered as in the SMILES, hydrogens last, from a machine-learned potential, ±0.1 kcal/mol)

## CCC/C(=N/Cc1ccc(N)cc1)OC

conformer,shape,ΔE (kcal/mol)
1,C1-C2-C3-C4 -72°; C2-C3-C4-N5 -11°; C4-N5-C6-C7 -84°; N5-C6-C7-C8 -69°; C9-C10-N11-H27 -27°,0.00
2,C1-C2-C3-C4 -179°; C2-C3-C4-N5 -1°; C4-N5-C6-C7 -81°; N5-C6-C7-C8 113°; C9-C10-N11-H27 28°,0.07
3,C1-C2-C3-C4 -72°; C2-C3-C4-N5 -8°; C4-N5-C6-C7 -175°; N5-C6-C7-C8 158°; C9-C10-N11-H27 -28°,0.13

## CCC/C(=N\Cc1ccncc1)OC

conformer,shape,ΔE (kcal/mol)
1,C1-C2-C3-C4 -60°; C2-C3-C4-N5 125°; C4-N5-C6-C7 -84°; N5-C6-C7-C8 -39°; C3-C4-O13-C14 179°,0.00
2,C1-C2-C3-C4 62°; C2-C3-C4-N5 -114°; C4-N5-C6-C7 179°; N5-C6-C7-C8 3°; C3-C4-O13-C14 -179°,0.30
3,C1-C2-C3-C4 -180°; C2-C3-C4-N5 -92°; C4-N5-C6-C7 163°; N5-C6-C7-C8 -177°; C3-C4-O13-C14 -177°,0.36
4,C1-C2-C3-C4 -180°; C2-C3-C4-N5 -91°; C4-N5-C6-C7 -88°; N5-C6-C7-C8 -37°; C3-C4-O13-C14 -178°,0.53
5,C1-C2-C3-C4 -62°; C2-C3-C4-N5 -85°; C4-N5-C6-C7 -89°; N5-C6-C7-C8 -34°; C3-C4-O13-C14 -177°,0.94